Conformers (computed, gas phase, atoms numbered as in the SMILES, hydrogens last, ±0.4 kJ/mol)

**N#Cc1ccc(NO)c(N)c1**

conformer: shape | relative energy (kJ/mol)
1: C5-C6-N7-O8 -15°; C6-N7-O8-H15 123°; C6-C9-N10-H16 46° | 0.00
2: C5-C6-N7-O8 98°; C6-N7-O8-H15 112°; C6-C9-N10-H16 -159° | 9.18
3: C5-C6-N7-O8 16°; C6-N7-O8-H15 56°; C6-C9-N10-H16 -175° | 10.46
4: C5-C6-N7-O8 -6°; C6-N7-O8-H15 120°; C6-C9-N10-H16 -153° | 12.28

**N#Cc1ccc(O)c(CO[C@@H]2C[C@@H]3CCC[C@@H]3O2)c1**

1: C5-C6-O7-H22 149°; C6-C8-C9-O10 89°; C8-C9-O10-C11 -114°; C9-O10-C11-C12 -173°; hydrogen bond O7-H···O18 1.75 Å | 0.00
2: C5-C6-O7-H22 -164°; C6-C8-C9-O10 -44°; C8-C9-O10-C11 -178°; C9-O10-C11-C12 -180°; hydrogen bond O7-H···O10 1.83 Å | 2.15
3: C5-C6-O7-H22 -160°; C6-C8-C9-O10 -49°; C8-C9-O10-C11 -105°; C9-O10-C11-C12 175°; hydrogen bond O7-H···O10 1.89 Å | 5.90
4: C5-C6-O7-H22 -163°; C6-C8-C9-O10 -42°; C8-C9-O10-C11 -81°; C9-O10-C11-C12 -176°; hydrogen bond O7-H···O10 1.86 Å | 9.90
5: C5-C6-O7-H22 164°; C6-C8-C9-O10 45°; C8-C9-O10-C11 -178°; C9-O10-C11-C12 -86°; hydrogen bond O7-H···O10 1.83 Å | 12.95

**N#Cc1ccc(O)c(CO[C@@H]2C[C@H]3CCC[C@@H]3O2)c1**

1: C5-C6-O7-H22 172°; C6-C8-C9-O10 68°; C8-C9-O10-C11 -139°; C9-O10-C11-C12 -176°; hydrogen bond O7-H···O18 1.81 Å | 0.00
2: C5-C6-O7-H22 165°; C6-C8-C9-O10 47°; C8-C9-O10-C11 70°; C9-O10-C11-C12 177°; hydrogen bond O7-H···O10 1.88 Å | 7.18
3: C5-C6-O7-H22 -164°; C6-C8-C9-O10 -43°; C8-C9-O10-C11 -89°; C9-O10-C11-C12 170°; hydrogen bond O7-H···O10 1.85 Å | 8.35

**N#Cc1ccc(OC(F)(F)F)c(C#CF)c1**

1: C5-C6-O7-C8 -81°; C6-O7-C8-F9 66° | 0.00
2: C5-C6-O7-C8 0°; C6-O7-C8-F9 -180° | 0.10

**N#Cc1ccc(OC(F)(F)F)c(C[C@@H]2Cc3ccccc32)c1**

1: C5-C6-O7-C8 5°; C6-O7-C8-F9 178°; C6-C12-C13-C14 78°; C12-C13-C14-C15 166° | 0.00
2: C5-C6-O7-C8 -1°; C6-O7-C8-F9 61°; C6-C12-C13-C14 80°; C12-C13-C14-C15 168° | 0.01
3: C5-C6-O7-C8 -50°; C6-O7-C8-F9 76°; C6-C12-C13-C14 79°; C12-C13-C14-C15 167° | 1.30
4: C5-C6-O7-C8 -12°; C6-O7-C8-F9 68°; C6-C12-C13-C14 -97°; C12-C13-C14-C15 167° | 2.10
5: C5-C6-O7-C8 6°; C6-O7-C8-F9 177°; C6-C12-C13-C14 89°; C12-C13-C14-C15 54° | 2.44

**N#Cc1ccc(OCC(F)(F)F)c(C(N)=O)c1**

1: C5-C6-O7-C8 -3°; C6-O7-C8-C9 -177°; O7-C8-C9-F10 -60°; C6-C13-C14-N15 5°; C13-C14-N15-H22 -180° | 0.00
2: C5-C6-O7-C8 -20°; C6-O7-C8-C9 102°; O7-C8-C9-F10 178°; C6-C13-C14-N15 11°; C13-C14-N15-H22 -2° | 5.78
3: C5-C6-O7-C8 -87°; C6-O7-C8-C9 177°; O7-C8-C9-F10 177°; C6-C13-C14-N15 12°; C13-C14-N15-H22 174° | 6.77
4: C5-C6-O7-C8 52°; C6-O7-C8-C9 100°; O7-C8-C9-F10 59°; C6-C13-C14-N15 -13°; C13-C14-N15-H22 8° | 7.18
5: C5-C6-O7-C8 109°; C6-O7-C8-C9 -91°; O7-C8-C9-F10 64°; C6-C13-C14-N15 -24°; C13-C14-N15-H22 -10° | 10.38